# Conformers (computed, gas phase, atoms numbered as in the SMILES, hydrogens last, from a machine-learned potential, ±0.4 kJ/mol)

## C=CCc1cc(=O)c2ccccc2o1

conformer: shape, ΔE (kJ/mol)
1: C1-C2-C3-C4 118°; C2-C3-C4-C5 -16°, 0.00
2: C1-C2-C3-C4 122°; C2-C3-C4-C5 -113°, 0.67
3: C1-C2-C3-C4 118°; C2-C3-C4-C5 109°, 0.70
4: C1-C2-C3-C4 -6°; C2-C3-C4-C5 105°, 1.81

## CC(C)(C)CCc1cccc(O)c1

1: C1-C2-C5-C6 -63°; C2-C5-C6-C7 179°; C5-C6-C7-C8 -87°; C10-C11-O12-H30 0°, 0.00
2: C1-C2-C5-C6 -61°; C2-C5-C6-C7 -180°; C5-C6-C7-C8 89°; C10-C11-O12-H30 -180°, 0.21
3: C1-C2-C5-C6 -169°; C2-C5-C6-C7 -66°; C5-C6-C7-C8 119°; C10-C11-O12-H30 180°, 4.77
4: C1-C2-C5-C6 -53°; C2-C5-C6-C7 -70°; C5-C6-C7-C8 122°; C10-C11-O12-H30 1°, 4.90

## N#C/C=C\C(=O)Cc1ccc(C#N)cc1

1: C3-C4-C5-O6 165°; C4-C5-C7-C8 -74°; C5-C7-C8-C9 130°, 0.00
2: C3-C4-C5-O6 179°; C4-C5-C7-C8 -180°; C5-C7-C8-C9 90°, 4.12
3: C3-C4-C5-O6 4°; C4-C5-C7-C8 -66°; C5-C7-C8-C9 -61°, 7.22

## O=[N+]([O-])C(=S)Cc1ccco1

1: O1-N2-C4-S5 -52°; N2-C4-C6-C7 -59°; C4-C6-C7-C8 100°, 0.00
2: O1-N2-C4-S5 -119°; N2-C4-C6-C7 67°; C4-C6-C7-C8 103°, 3.44
3: O1-N2-C4-S5 49°; N2-C4-C6-C7 60°; C4-C6-C7-C8 24°, 3.61

## N[C@@H](C(=O)NCF)C1CC1

1: H11-N1-C2-C3 78°; N1-C2-C3-O4 -156°; C2-C3-N5-C6 -176°; C3-N5-C6-F7 91°; N1-C2-C8-C9 91°, 0.00
2: H11-N1-C2-C3 -154°; N1-C2-C3-O4 -161°; C2-C3-N5-C6 -173°; C3-N5-C6-F7 92°; N1-C2-C8-C9 -81°; hydrogen bond N5-H···N1 2.13 Å, 5.44
3: H11-N1-C2-C3 168°; N1-C2-C3-O4 156°; C2-C3-N5-C6 176°; C3-N5-C6-F7 -91°; N1-C2-C8-C9 77°, 5.61
4: H11-N1-C2-C3 -174°; N1-C2-C3-O4 -159°; C2-C3-N5-C6 -176°; C3-N5-C6-F7 93°; N1-C2-C8-C9 -37°, 7.28
5: H11-N1-C2-C3 160°; N1-C2-C3-O4 -33°; C2-C3-N5-C6 169°; C3-N5-C6-F7 -91°; N1-C2-C8-C9 153°, 8.44

## O=C[C@@H](O)[C@H](O)Cc1ccco1

1: O1-C2-C3-O4 5°; C2-C3-O4-H15 -8°; C2-C3-C5-O6 -61°; C3-C5-O6-H17 -51°; C3-C5-C7-C8 -63°; hydrogen bond O4-H···O1 2.03 Å, 0.00
2: O1-C2-C3-O4 6°; C2-C3-O4-H15 -10°; C2-C3-C5-O6 -62°; C3-C5-O6-H17 -50°; C3-C5-C7-C8 -69°; hydrogen bond O4-H···O1 2.03 Å, 3.69
3: O1-C2-C3-O4 1°; C2-C3-O4-H15 -4°; C2-C3-C5-O6 64°; C3-C5-O6-H17 -170°; C3-C5-C7-C8 -171°; hydrogen bond O4-H···O1 2.03 Å, 4.37
4: O1-C2-C3-O4 -5°; C2-C3-O4-H15 6°; C2-C3-C5-O6 -175°; C3-C5-O6-H17 46°; C3-C5-C7-C8 48°; hydrogen bond O4-H···O1 2.03 Å; hydrogen bond O6-H···O4 2.19 Å, 6.36
5: O1-C2-C3-O4 -126°; C2-C3-O4-H15 81°; C2-C3-C5-O6 -65°; C3-C5-O6-H17 74°; C3-C5-C7-C8 -61°; hydrogen bond O4-H···O6 2.28 Å; hydrogen bond O6-H···O1 2.27 Å, 9.20